Computed conformers of C[Si](C)(C)[C@]12CCCC[C@H]1C[C@H](Cn1cccn1)CC2 (gas phase, atoms numbered as in the SMILES, hydrogens last, ±0.1 kcal/mol)

conformer	shape	energy above the lowest (kcal/mol)
1	C1-Si2-C5-C6 79°; C11-C12-C13-N14 -64°; C12-C13-N14-C15 -94°; Si2 on C5 equatorial; C20 on C5 axial; C11 on C10 equatorial; Si2 on C5 axial; C6 on C5 equatorial; C9 on C10 axial; C13 on C12 equatorial	0.00
2	C1-Si2-C5-C6 -161°; C11-C12-C13-N14 59°; C12-C13-N14-C15 -111°; Si2 on C5 equatorial; C20 on C5 axial; C11 on C10 equatorial; Si2 on C5 axial; C6 on C5 equatorial; C9 on C10 axial; C13 on C12 equatorial	0.22
3	C1-Si2-C5-C6 77°; C11-C12-C13-N14 -180°; C12-C13-N14-C15 111°; Si2 on C5 equatorial; C20 on C5 axial; C11 on C10 equatorial; Si2 on C5 axial; C6 on C5 equatorial; C9 on C10 axial; C13 on C12 equatorial	0.25
4	C1-Si2-C5-C6 77°; C11-C12-C13-N14 58°; C12-C13-N14-C15 71°; Si2 on C5 equatorial; C20 on C5 axial; C11 on C10 equatorial; Si2 on C5 axial; C6 on C5 equatorial; C9 on C10 axial; C13 on C12 equatorial	0.66
5	C1-Si2-C5-C6 44°; C11-C12-C13-N14 177°; C12-C13-N14-C15 108°; Si2 on C5 equatorial; C20 on C5 axial; C11 on C10 equatorial; Si2 on C5 axial; C6 on C5 equatorial; C9 on C10 axial; C13 on C12 equatorial	0.71